Conformers (calculated, gas phase, atoms numbered as in the SMILES, hydrogens last, machine-learned potential, ±0.1 kcal/mol)

COC(=O)[C@H]1CCCC[C@@H]1C(=O)OC

conformer: shape, ΔE (kcal/mol)
1: C1-O2-C3-O4 -1°; O2-C3-C5-C6 77°; C9-C10-C11-O12 -101°; C10-C11-O13-C14 -179°; C3 on C5 equatorial; C11 on C10 equatorial, 0.00
2: C1-O2-C3-O4 2°; O2-C3-C5-C6 -105°; C9-C10-C11-O12 -100°; C10-C11-O13-C14 -178°; C3 on C5 equatorial; C11 on C10 equatorial, 1.15
3: C1-O2-C3-O4 -4°; O2-C3-C5-C6 144°; C9-C10-C11-O12 -37°; C10-C11-O13-C14 175°; C3 on C5 equatorial; C11 on C10 equatorial, 1.39
4: C1-O2-C3-O4 0°; O2-C3-C5-C6 48°; C9-C10-C11-O12 -131°; C10-C11-O13-C14 178°; C3 on C5 axial; C11 on C10 axial, 1.87
5: C1-O2-C3-O4 4°; O2-C3-C5-C6 -54°; C9-C10-C11-O12 -29°; C10-C11-O13-C14 173°; C3 on C5 equatorial; C11 on C10 equatorial, 1.92

COC(=O)[C@@H]1CCCC[C@@H]1C(=O)OC

1: C1-O2-C3-O4 -2°; O2-C3-C5-C6 -24°; C9-C10-C11-O12 -117°; C10-C11-O13-C14 179°; C3 on C5 equatorial; C11 on C10 axial, 0.00
2: C1-O2-C3-O4 3°; O2-C3-C5-C6 -180°; C9-C10-C11-O12 -3°; C10-C11-O13-C14 178°; C3 on C5 axial; C11 on C10 equatorial, 0.60
3: C1-O2-C3-O4 4°; O2-C3-C5-C6 -164°; C9-C10-C11-O12 -22°; C10-C11-O13-C14 174°; C3 on C5 equatorial; C11 on C10 axial, 0.69
4: C1-O2-C3-O4 -2°; O2-C3-C5-C6 -10°; C9-C10-C11-O12 34°; C10-C11-O13-C14 -177°; C3 on C5 equatorial; C11 on C10 axial, 1.16

C[C@H](O)[C@H](O)CS(C)(=O)=O

1: C1-C2-O3-H15 -179°; C1-C2-C4-O5 -179°; C2-C4-O5-H17 -174°; C2-C4-C6-S7 -171°; C4-C6-S7-C8 -167°; hydrogen bond O5-H···O10 1.98 Å, 0.00
2: C1-C2-O3-H15 -178°; C1-C2-C4-O5 -179°; C2-C4-O5-H17 -170°; C2-C4-C6-S7 -177°; C4-C6-S7-C8 73°; hydrogen bond O5-H···O9 1.92 Å, 0.32
3: C1-C2-O3-H15 -58°; C1-C2-C4-O5 166°; C2-C4-O5-H17 -18°; C2-C4-C6-S7 67°; C4-C6-S7-C8 74°; hydrogen bond O3-H···O10 1.85 Å; hydrogen bond O5-H···O3 1.99 Å, 0.76
4: C1-C2-O3-H15 -74°; C1-C2-C4-O5 64°; C2-C4-O5-H17 -179°; C2-C4-C6-S7 -170°; C4-C6-S7-C8 75°; hydrogen bond O5-H···O10 1.99 Å, 1.37